**Calculated geometry (isolated molecules, Å, at the energy minimum)**

CN(C)CNC(=O)NCCc1ccccc1, C12H19N3O

Rotational constants (GHz): 0.649, 0.441, 0.319

35
CN(C)CNC(=O)NCCc1ccccc1 C12H19N3O
C -1.976 2.175 -1.280
N -1.568 0.792 -1.108
C -2.531 0.070 -0.293
C -1.388 0.156 -2.404
N -0.761 -1.136 -2.276
C 0.587 -1.285 -1.992
O 1.190 -2.310 -2.264
N 1.153 -0.198 -1.391
C 2.491 -0.317 -0.850
C 2.555 -1.155 0.432
C 1.637 -0.622 1.495
C 1.995 0.489 2.261
C 1.121 1.020 3.201
C -0.132 0.445 3.392
C -0.500 -0.662 2.636
C 0.378 -1.188 1.694
H -2.066 2.645 -0.302
H -2.943 2.265 -1.796
H -1.224 2.714 -1.856
H -3.539 0.097 -0.736
H -2.570 0.518 0.698
H -2.218 -0.966 -0.195
H -2.349 0.003 -2.915
H -0.781 0.834 -3.010
H -1.108 -1.879 -2.856
H 0.497 0.411 -0.916
H 2.855 0.692 -0.656
H 3.125 -0.770 -1.609
H 2.287 -2.181 0.183
H 3.587 -1.156 0.790
H 2.971 0.938 2.121
H 1.418 1.878 3.788
H -0.810 0.852 4.128
H -1.470 -1.118 2.781
H 0.088 -2.049 1.104

CC(C)C[C@H](CC=O)c1ccco1, C11H16O2

Rotational constants (GHz): 0.878, 0.601, 0.433

29
CC(C)C[C@H](CC=O)c1ccco1 C11H16O2
C -2.238 2.112 -1.028
C -0.909 1.393 -0.832
C 0.002 1.625 -2.032
C -1.161 -0.092 -0.585
C 0.089 -0.924 -0.276
C -0.311 -2.390 -0.032
C 0.883 -3.253 0.260
O 1.290 -4.114 -0.483
C 0.846 -0.364 0.879
C 2.087 0.168 1.015
C 2.221 0.542 2.393
C 1.052 0.207 2.986
O 0.198 -0.348 2.081
H -2.089 3.182 -1.169
H -2.893 1.971 -0.168
H -2.755 1.727 -1.909
H -0.422 1.808 0.056
H -0.425 1.167 -2.927
H 0.997 1.207 -1.879
H 0.120 2.691 -2.226
H -1.858 -0.202 0.250
H -1.651 -0.522 -1.465
H 0.765 -0.895 -1.132
H -0.987 -2.426 0.826
H -0.824 -2.787 -0.907
H 1.404 -3.048 1.212
H 2.815 0.280 0.231
H 3.071 0.996 2.871
H 0.682 0.289 3.991

CC(=O)[C@H]1S[C@H](C(N)N)[C@]1(CN)OCO, C8H17N3O3S

Rotational constants (GHz): 0.736, 0.458, 0.345

32
CC(=O)[C@H]1S[C@H](C(N)N)[C@]1(CN)OCO C8H17N3O3S
C 0.493 3.830 -0.687
C 0.137 2.675 0.203
O -0.566 2.792 1.183
C 0.747 1.333 -0.172
S 1.686 0.603 1.226
C 0.194 -0.466 1.165
C 0.479 -1.940 1.465
N 1.462 -2.510 0.559
N 0.917 -2.125 2.848
C -0.225 0.124 -0.220
C -1.691 0.510 -0.336
N -1.834 1.366 -1.508
O 0.192 -0.616 -1.349
C -0.512 -1.831 -1.612
O 0.374 -2.795 -2.029
H 0.015 4.737 -0.331
H 1.577 3.960 -0.699
H 0.174 3.606 -1.704
H 1.335 1.397 -1.083
H -0.515 -0.113 1.916
H -0.456 -2.498 1.367
H 1.885 -3.303 1.025
H 2.193 -1.825 0.392
H 0.198 -1.830 3.497
H 1.735 -1.551 3.029
H -1.980 1.078 0.545
H -2.300 -0.401 -0.364
H -2.787 1.684 -1.610
H -1.584 0.857 -2.346
H -1.225 -1.666 -2.420
H -1.049 -2.134 -0.708
H 0.931 -2.948 -1.243